**Bonds broken and formed, calculated (isolated molecules, 298.15 K, bond dissociation enthalpies in kJ/mol, ±2 kJ/mol)**

CCc1cc2ccc(N)cc2o1 + BrBr (bromine) → CCc1cc2ccc(Br)cc2o1 + NBr; broken C-N in CCc1cc2ccc(N)cc2o1 432.6, Br-Br in BrBr (bromine) 192.5; formed C-Br in CCc1cc2ccc(Br)cc2o1 343.3, N-Br in NBr 217.8; ΔH 625.1 - 561.1 = 64.0 kJ/mol